**Conformers (calculated, gas phase, atoms numbered as in the SMILES, hydrogens last, from a machine-learned potential, ±0.1 kcal/mol)**

**CCCC[C@@H](C)Cc1ccccc1**

| conformer | shape | relative energy (kcal/mol) |
| --- | --- | --- |
| 1 | C1-C2-C3-C4 179°; C2-C3-C4-C5 175°; C3-C4-C5-C6 63°; C4-C5-C7-C8 62°; C5-C7-C8-C9 72° | 0.00 |
| 2 | C1-C2-C3-C4 -180°; C2-C3-C4-C5 -174°; C3-C4-C5-C6 172°; C4-C5-C7-C8 175°; C5-C7-C8-C9 107° | 0.17 |
| 3 | C1-C2-C3-C4 180°; C2-C3-C4-C5 180°; C3-C4-C5-C6 -61°; C4-C5-C7-C8 58°; C5-C7-C8-C9 -109° | 0.35 |
| 4 | C1-C2-C3-C4 57°; C2-C3-C4-C5 55°; C3-C4-C5-C6 59°; C4-C5-C7-C8 172°; C5-C7-C8-C9 107° | 0.55 |
| 5 | C1-C2-C3-C4 -59°; C2-C3-C4-C5 -54°; C3-C4-C5-C6 177°; C4-C5-C7-C8 176°; C5-C7-C8-C9 107° | 0.60 |

**CCCC[C@@H](C)N=[N+]=[N-]**

| conformer | shape | relative energy (kcal/mol) |
| --- | --- | --- |
| 1 | C1-C2-C3-C4 -180°; C2-C3-C4-C5 180°; C3-C4-C5-C6 176°; C4-C5-N7-N8 171° | 0.00 |
| 2 | C1-C2-C3-C4 180°; C2-C3-C4-C5 -180°; C3-C4-C5-C6 177°; C4-C5-N7-N8 -59° | 0.16 |
| 3 | C1-C2-C3-C4 -180°; C2-C3-C4-C5 176°; C3-C4-C5-C6 64°; C4-C5-N7-N8 -64° | 0.69 |
| 4 | C1-C2-C3-C4 -58°; C2-C3-C4-C5 -56°; C3-C4-C5-C6 -178°; C4-C5-N7-N8 -57° | 0.73 |
| 5 | C1-C2-C3-C4 64°; C2-C3-C4-C5 177°; C3-C4-C5-C6 175°; C4-C5-N7-N8 -61° | 0.74 |

**CCCC[C@@H](C)OC(C)=O**

| conformer | shape | relative energy (kcal/mol) |
| --- | --- | --- |
| 1 | C1-C2-C3-C4 -180°; C2-C3-C4-C5 -178°; C3-C4-C5-C6 177°; C4-C5-O7-C8 155°; C5-O7-C8-C9 179° | 0.00 |
| 2 | C1-C2-C3-C4 -175°; C2-C3-C4-C5 -60°; C3-C4-C5-C6 -178°; C4-C5-O7-C8 154°; C5-O7-C8-C9 180° | 0.26 |
| 3 | C1-C2-C3-C4 64°; C2-C3-C4-C5 178°; C3-C4-C5-C6 177°; C4-C5-O7-C8 155°; C5-O7-C8-C9 180° | 0.56 |
| 4 | C1-C2-C3-C4 -180°; C2-C3-C4-C5 175°; C3-C4-C5-C6 65°; C4-C5-O7-C8 155°; C5-O7-C8-C9 179° | 0.59 |
| 5 | C1-C2-C3-C4 179°; C2-C3-C4-C5 -177°; C3-C4-C5-C6 -60°; C4-C5-O7-C8 80°; C5-O7-C8-C9 -179° | 0.88 |

**CCCC[C@@H](C)P(C)(C)=O**

| conformer | shape | relative energy (kcal/mol) |
| --- | --- | --- |
| 1 | C1-C2-C3-C4 179°; C2-C3-C4-C5 175°; C3-C4-C5-C6 65°; C4-C5-P7-C8 -76° | 0.00 |
| 2 | C1-C2-C3-C4 175°; C2-C3-C4-C5 59°; C3-C4-C5-C6 58°; C4-C5-P7-C8 -76° | 0.29 |
| 3 | C1-C2-C3-C4 180°; C2-C3-C4-C5 179°; C3-C4-C5-C6 -62°; C4-C5-P7-C8 162° | 0.29 |
| 4 | C1-C2-C3-C4 174°; C2-C3-C4-C5 60°; C3-C4-C5-C6 60°; C4-C5-P7-C8 -52° | 0.31 |
| 5 | C1-C2-C3-C4 58°; C2-C3-C4-C5 56°; C3-C4-C5-C6 61°; C4-C5-P7-C8 174° | 0.32 |

**CCCC[C@@H](C)S**

| conformer | shape | relative energy (kcal/mol) |
| --- | --- | --- |
| 1 | C1-C2-C3-C4 180°; C2-C3-C4-C5 -178°; C3-C4-C5-C6 172°; C4-C5-S7-H21 -66° | 0.00 |
| 2 | C1-C2-C3-C4 179°; C2-C3-C4-C5 -177°; C3-C4-C5-C6 174°; C4-C5-S7-H21 -172° | 0.11 |
| 3 | C1-C2-C3-C4 -175°; C2-C3-C4-C5 -59°; C3-C4-C5-C6 180°; C4-C5-S7-H21 65° | 0.25 |
| 4 | C1-C2-C3-C4 180°; C2-C3-C4-C5 175°; C3-C4-C5-C6 62°; C4-C5-S7-H21 -63° | 0.34 |
| 5 | C1-C2-C3-C4 64°; C2-C3-C4-C5 178°; C3-C4-C5-C6 171°; C4-C5-S7-H21 -67° | 0.60 |